Computed proton affinities (gas phase, 298.15 K, ±2 kJ/mol):

**C=CC(O)(O)CCF**

ion formed: atom; proton affinity (kJ/mol)
- C=CC(O)([OH2+])CCF: O; 821.5

**CC#CC(O)(O)CC(=O)O**

- CC#CC(O)(O)CC(O)=[OH+]: O; 856.0